Torsional profiles, calculated (gas phase, the rest relaxed at each angle, atoms numbered as in the SMILES, hydrogens last, from a machine-learned potential, ±0.4 kJ/mol)

**FC(F)(F)O[C@@H]1C=CC2=CC=C[C@@H]21**

F1-C2-O5-C6 angle (degrees),relative energy (kJ/mol)
0,9.2
30,8.7
60,0.0
90,4.0
120,9.2
150,8.7
180,0.0
210,4.3
240,9.2
270,8.4
300,0.0
330,4.1

**O=C1C=C(O)C(=O)O1**

C3-C4-O5-H10 angle (degrees),relative energy (kJ/mol)
0,17.2
30,22.7
60,34.2
90,38.5
120,27.6
150,9.1
180,0.0
210,9.1
240,27.6
270,38.5
300,34.2
330,22.7

**O=C=NCC=O**

C2-N3-C4-C5 angle (degrees),relative energy (kJ/mol)
0,1.2
30,0.9
60,0.8
90,0.9
120,0.7
150,0.3
180,0.0
210,0.3
240,0.7
270,0.9
300,0.8
330,0.9

**C#Cc1ccc([N+](=O)[O-])cc1**

C5-C6-N7-O8 angle (degrees),relative energy (kJ/mol)
0,0.0
30,3.8
60,15.3
90,23.1
120,15.2
150,3.8
180,0.0
210,3.8
240,15.2
270,23.1
300,15.3
330,3.8

**C#CB(O)O**

C2-B3-O4-H7 angle (degrees),relative energy (kJ/mol)
0,2.2
30,8.0
60,27.3
90,41.9
120,30.9
150,9.5
180,0.0
210,9.5
240,30.9
270,41.9
300,27.3
330,8.0